Calculated forces (eV/Å, ±0.009) and positions (Å), a distorted molecule. Atoms in the order of the SMILES, hydrogens last

# N#CCOC(=O)/C=C/CCl

Energy above the relaxed shape: 1.222 eV

16
forces, positions
N -0.060 -0.037 -0.044 1.199 3.989 0.963
C 0.069 0.041 0.052 0.369 3.450 0.366
C 0.004 -0.002 0.005 -0.680 2.786 -0.415
O 0.029 -0.185 0.036 -0.273 1.487 -0.831
C -0.123 -0.003 0.414 -0.363 0.539 0.140
O 0.070 -0.105 -0.156 -0.771 0.775 1.247
C 0.572 3.973 -4.636 0.100 -0.765 -0.370
C -2.779 -1.787 9.926 0.155 -1.848 0.238
C 0.853 -1.746 -1.486 0.514 -3.204 0.103
Cl 0.388 -0.701 -0.700 1.095 -3.402 -1.563
H 0.004 -0.014 -0.001 -0.860 3.347 -1.326
H -0.021 -0.001 0.004 -1.587 2.732 0.182
H -0.016 0.646 -0.420 0.444 -0.819 -1.391
H 1.129 -0.510 -3.146 -0.275 -1.683 1.456
H -0.079 0.214 0.066 -0.315 -3.897 0.236
H -0.042 0.215 0.085 1.321 -3.516 0.762